Conformers of C(=N\[C@@H]1C[C@@H]2CCO[C@@H]2CCCN1)/c1cccnc1, computed (gas phase, atoms numbered as in the SMILES, hydrogens last, ±0.1 kcal/mol)

conformer: shape | ΔE (kcal/mol)
1: C1-N2-C3-C4 -106°; N2-C1-C14-C15 1° | 0.00
2: C1-N2-C3-C4 98°; N2-C1-C14-C15 0° | 0.00
3: C1-N2-C3-C4 -107°; N2-C1-C14-C15 0° | 0.50